**Computed bonds broken and formed (isolated molecules, 298.15 K, bond dissociation enthalpies in kJ/mol, ±2 kJ/mol)**

COCN=CCCO + ammonia (N) -> methylamine (CN) + OCCC=NCO
Broken: C-O in COCN=CCCO 346.1, N-H in ammonia (N) 448.6
Formed: C-N in methylamine (CN) 352.4, O-H in OCCC=NCO 435.7
ΔH = 794.7 - 788.1 = 6.6 kJ/mol